Calculated conformers (isolated molecules, atoms numbered as in the SMILES, hydrogens last, machine-learned potential, ±0.1 kcal/mol)

O=C(O)[C@]1([N+](=O)[O-])CCCC[C@@H]2NCS[C@]21C#COC(F)(F)F:

conformer: shape | energy above the lowest (kcal/mol)
1: O1-C2-O3-H24 -1°; O1-C2-C4-N5 120°; C2-C4-N5-O6 151°; C18-O19-C20-F21 -63° | 0.00
2: O1-C2-O3-H24 -2°; O1-C2-C4-N5 121°; C2-C4-N5-O6 -34°; C18-O19-C20-F21 -61° | 0.27
3: O1-C2-O3-H24 -2°; O1-C2-C4-N5 109°; C2-C4-N5-O6 -14°; C18-O19-C20-F21 -61° | 0.47
4: O1-C2-O3-H24 -1°; O1-C2-C4-N5 112°; C2-C4-N5-O6 174°; C18-O19-C20-F21 180° | 4.85

O=C(O)[C@]1([N+](=O)[O-])CCCC[C@@H]2NCS[C@@]21C#COC(F)(F)F:

1: O1-C2-O3-H24 177°; O1-C2-C4-N5 -147°; C2-C4-N5-O6 -52°; C18-O19-C20-F21 62°; hydrogen bond O3-H···O6 1.70 Å; hydrogen bond N13-H···O1 2.05 Å | 0.00
2: O1-C2-O3-H24 -1°; O1-C2-C4-N5 139°; C2-C4-N5-O6 135°; C18-O19-C20-F21 61° | 0.47
3: O1-C2-O3-H24 4°; O1-C2-C4-N5 -146°; C2-C4-N5-O6 53°; C18-O19-C20-F21 -62°; hydrogen bond N13-H···O1 2.08 Å | 0.64
4: O1-C2-O3-H24 4°; O1-C2-C4-N5 -145°; C2-C4-N5-O6 -129°; C18-O19-C20-F21 -179°; hydrogen bond N13-H···O1 2.08 Å | 0.98
5: O1-C2-O3-H24 -3°; O1-C2-C4-N5 -30°; C2-C4-N5-O6 123°; C18-O19-C20-F21 62° | 0.99

O=C(O)[C@]1([N+](=O)[O-])CCCOC[C@H](CB(O)O)C1:

1: O1-C2-O3-H19 0°; O1-C2-C4-N5 -2°; C2-C4-N5-O6 -89°; C12-C13-C14-B15 66°; C13-C14-B15-O16 -166° | 0.00
2: O1-C2-O3-H19 -5°; O1-C2-C4-N5 125°; C2-C4-N5-O6 -44°; C12-C13-C14-B15 68°; C13-C14-B15-O16 -158° | 0.92
3: O1-C2-O3-H19 4°; O1-C2-C4-N5 -132°; C2-C4-N5-O6 -135°; C12-C13-C14-B15 169°; C13-C14-B15-O16 -26° | 3.45
4: O1-C2-O3-H19 -1°; O1-C2-C4-N5 40°; C2-C4-N5-O6 56°; C12-C13-C14-B15 -54°; C13-C14-B15-O16 -76° | 4.54
5: O1-C2-O3-H19 2°; O1-C2-C4-N5 -141°; C2-C4-N5-O6 -121°; C12-C13-C14-B15 167°; C13-C14-B15-O16 -72° | 6.44

O=C(O)[C@]1([N+](=O)[O-])CCCOC[C@@H](CB(O)O)C1:

1: O1-C2-O3-H19 -1°; O1-C2-C4-N5 131°; C2-C4-N5-O6 -47°; C12-C13-C14-B15 -166°; C13-C14-B15-O16 13° | 0.00
2: O1-C2-O3-H19 3°; O1-C2-C4-N5 -141°; C2-C4-N5-O6 -122°; C12-C13-C14-B15 -167°; C13-C14-B15-O16 -149° | 0.06
3: O1-C2-O3-H19 -2°; O1-C2-C4-N5 116°; C2-C4-N5-O6 -34°; C12-C13-C14-B15 -159°; C13-C14-B15-O16 -134° | 0.22
4: O1-C2-O3-H19 5°; O1-C2-C4-N5 -113°; C2-C4-N5-O6 -153°; C12-C13-C14-B15 -65°; C13-C14-B15-O16 160° | 2.57
5: O1-C2-O3-H19 2°; O1-C2-C4-N5 -140°; C2-C4-N5-O6 -118°; C12-C13-C14-B15 -170°; C13-C14-B15-O16 -166° | 2.97

O=C(O)[C@]12CC[C@H](CCO)[C@@H]1CC2:

1: O1-C2-O3-H14 -1°; O1-C2-C4-C5 -177°; C6-C7-C8-C9 177°; C7-C8-C9-O10 -63°; C8-C9-O10-H24 176° | 0.00
2: O1-C2-O3-H14 0°; O1-C2-C4-C5 -179°; C6-C7-C8-C9 175°; C7-C8-C9-O10 180°; C8-C9-O10-H24 -65° | 0.19
3: O1-C2-O3-H14 1°; O1-C2-C4-C5 -1°; C6-C7-C8-C9 70°; C7-C8-C9-O10 179°; C8-C9-O10-H24 175° | 0.82
4: O1-C2-O3-H14 1°; O1-C2-C4-C5 3°; C6-C7-C8-C9 160°; C7-C8-C9-O10 63°; C8-C9-O10-H24 -180° | 0.88
5: O1-C2-O3-H14 1°; O1-C2-C4-C5 143°; C6-C7-C8-C9 68°; C7-C8-C9-O10 60°; C8-C9-O10-H24 63° | 1.36

O=C(O)[C@]12CC[C@@H](CCO)[C@@H]1CC2:

1: O1-C2-O3-H14 0°; O1-C2-C4-C5 120°; C6-C7-C8-C9 176°; C7-C8-C9-O10 62°; C8-C9-O10-H24 -65° | 0.00
2: O1-C2-O3-H14 -1°; O1-C2-C4-C5 -164°; C6-C7-C8-C9 178°; C7-C8-C9-O10 64°; C8-C9-O10-H24 -176° | 0.16
3: O1-C2-O3-H14 0°; O1-C2-C4-C5 117°; C6-C7-C8-C9 -177°; C7-C8-C9-O10 -68°; C8-C9-O10-H24 176° | 0.59
4: O1-C2-O3-H14 0°; O1-C2-C4-C5 117°; C6-C7-C8-C9 179°; C7-C8-C9-O10 178°; C8-C9-O10-H24 60° | 0.78
5: O1-C2-O3-H14 0°; O1-C2-C4-C5 118°; C6-C7-C8-C9 -68°; C7-C8-C9-O10 177°; C8-C9-O10-H24 61° | 1.04